## Conformers of C=C[C@H](CCC#N)OC(C)=O, calculated (gas phase, atoms numbered as in the SMILES, hydrogens last, machine-learned potential, ±0.4 kJ/mol)

| conformer | shape | energy above the lowest (kJ/mol) |
| --- | --- | --- |
| 1 | C1-C2-C3-C4 119°; C2-C3-C4-C5 -66°; C3-C4-C5-C6 -76°; C2-C3-O8-C9 -159°; C3-O8-C9-C10 -177° | 0.00 |
| 2 | C1-C2-C3-C4 121°; C2-C3-C4-C5 176°; C3-C4-C5-C6 76°; C2-C3-O8-C9 -139°; C3-O8-C9-C10 -179° | 1.55 |
| 3 | C1-C2-C3-C4 -113°; C2-C3-C4-C5 180°; C3-C4-C5-C6 77°; C2-C3-O8-C9 -139°; C3-O8-C9-C10 -180° | 1.66 |
| 4 | C1-C2-C3-C4 -117°; C2-C3-C4-C5 179°; C3-C4-C5-C6 -178°; C2-C3-O8-C9 -135°; C3-O8-C9-C10 176° | 4.85 |
| 5 | C1-C2-C3-C4 -116°; C2-C3-C4-C5 67°; C3-C4-C5-C6 -180°; C2-C3-O8-C9 -155°; C3-O8-C9-C10 180° | 5.18 |